**Computed reaction enthalpies from bond strengths (gas phase, 298.15 K, bond dissociation enthalpies in kJ/mol, ±1.8 kJ/mol)**

CSC1CCC(=O)O1 + hydrogen, [H][H] -> O=C1CCCO1 + methanethiol, CS; broken C-S in CSC1CCC(=O)O1 303.0, H-H in hydrogen, [H][H] 435.4; formed C-H in O=C1CCCO1 405.9, S-H in methanethiol, CS 360.3; ΔH 738.4 - 766.2 = -27.8 kJ/mol

COCC(=O)Br + hydrogen, [H][H] -> O=C(Br)CO + methane, C; broken O-C in COCC(=O)Br 359.7, H-H in hydrogen, [H][H] 435.4; formed O-H in O=C(Br)CO 453.4, C-H in methane, C 438.0; ΔH 795.1 - 891.4 = -96.3 kJ/mol